**Reaction enthalpies from bond strengths, computed (gas phase, 298.15 K, bond dissociation enthalpies in kcal/mol, ±0.6 kcal/mol)**

C=CCC(CCC#N)C(C)=O + ClCl (chlorine) → C=CCC(CCC#N)C(=O)CCl + Cl (hydrogen chloride)
Broken: C-H in C=CCC(CCC#N)C(C)=O 95.6, Cl-Cl in ClCl (chlorine) 57.8
Formed: C-Cl in C=CCC(CCC#N)C(=O)CCl 75.4, H-Cl in Cl (hydrogen chloride) 103.0
ΔH = 153.4 - 178.4 = -25.0 kcal/mol

CC(C)(C)CNC(=O)CCc1ccccc1 + Br (hydrogen bromide) → O=C(CCc1ccccc1)NCBr + CC(C)C (isobutane)
Broken: C-C in CC(C)(C)CNC(=O)CCc1ccccc1 82.2, Br-H in Br (hydrogen bromide) 87.2
Formed: C-Br in O=C(CCc1ccccc1)NCBr 64.7, C-H in CC(C)C (isobutane) 96.8
ΔH = 169.4 - 161.5 = 7.9 kcal/mol

CCc1cc(C(=O)OC)no1 + ClCl (chlorine) → COC(=O)c1cc(Cl)on1 + CCCl (chloroethane)
Broken: C-C in CCc1cc(C(=O)OC)no1 112.2, Cl-Cl in ClCl (chlorine) 57.8
Formed: C-Cl in COC(=O)c1cc(Cl)on1 99.7, C-Cl in CCCl (chloroethane) 84.7
ΔH = 170.0 - 184.4 = -14.4 kcal/mol